Tautomers (computed, gas phase, 298.15 K, from a machine-learned potential, ±0.5 kcal/mol)

tautomer A: tautomer B; ΔH (A to B) (kcal/mol); ΔG (A to B) (kcal/mol)
- CC(=O)CNC(=O)C(N)F: C=C(O)CNC(O)=C(N)F; 38.9; 40.1
- CC(=O)CNC(=O)C(N)F: CC(=O)CNC(O)C(=N)F; 19.9; 20.4
- CC(=O)CNC(=O)C(N)F: CC(O)=CNC(=O)C(N)F; 6.6; 8.1
- CC(=O)CNC(=O)C(N)F: C=C(O)CNC(=O)C(N)F; 10.9; 12.8